# Bond dissociation enthalpies of CCCOC(=O)OCO, computed (isolated molecules, 298.15 K, ±2 kJ/mol)

bond: radicals formed | bond dissociation enthalpy (kJ/mol)
C-C: [CH3] + [CH2]COC(=O)OCO | 381.1
C-C: [CH2]C + [CH2]OC(=O)OCO | 377.5
C-O: [CH2]CC + [O]C(=O)OCO | 385.3
C-O: CCC[O] + O=[C]OCO | 434.5
C-O: CCCO[C]=O + [O]CO | 424.8
C-O: CCCOC([O])=O + [CH2]O | 391.1
C-O: [CH2]OC(=O)OCCC + [OH] | 424.2
C-H: [CH2]CCOC(=O)OCO + [H] | 427.3
C-H: C[CH]COC(=O)OCO + [H] | 416.4
C-H: CC[CH]OC(=O)OCO + [H] | 413.6
C-H: CCCOC(=O)O[CH]O + [H] | 412.3
O-H: CCCOC(=O)OC[O] + [H] | 449.8